# Isomers of C13H18F2N2O2S, calculated (isolated molecules, 298.15 K, from a machine-learned potential, ±0.9 kcal/mol)

isomer: relative enthalpy (kcal/mol)
NS(=O)(=O)c1ccc(CCC[C@@]2(F)CCN[C@H]2F)cc1: 0.0
CO[C@@H]1CN[C@@H](OC[C@@H]2c3scnc3C[C@H]2C(F)F)C1: 23.5
Cc1ccnnc1[C@@H](CO)[C@@H]1OC[C@H](C(F)F)CCS1: 31.7